## Conformers (calculated, gas phase, atoms numbered as in the SMILES, hydrogens last, machine-learned potential, ±0.004 eV)

### CC(=O)C/C=C(\C)C(N)=O

conformer: shape | energy above the lowest (eV)
1: C1-C2-C4-C5 175°; C2-C4-C5-C6 -134°; C5-C6-C8-N9 -28°; C6-C8-N9-H20 -19° | 0.000
2: C1-C2-C4-C5 173°; C2-C4-C5-C6 -132°; C5-C6-C8-N9 -29°; C6-C8-N9-H20 -20° | 0.000
3: C1-C2-C4-C5 179°; C2-C4-C5-C6 -128°; C5-C6-C8-N9 -29°; C6-C8-N9-H20 -20° | 0.001
4: C1-C2-C4-C5 -70°; C2-C4-C5-C6 -79°; C5-C6-C8-N9 179°; C6-C8-N9-H20 179° | 0.013

### CC(C)(C)NC(=O)NCN

1: C1-C2-N5-C6 -178°; C2-N5-C6-O7 -7°; N5-C6-N8-C9 25°; C6-N8-C9-N10 -76°; N8-C9-N10-H24 177°; hydrogen bond N5-H···N10 2.10 Å | 0.000
2: C1-C2-N5-C6 57°; C2-N5-C6-O7 9°; N5-C6-N8-C9 -170°; C6-N8-C9-N10 -76°; N8-C9-N10-H24 63° | 0.019
3: C1-C2-N5-C6 -59°; C2-N5-C6-O7 -8°; N5-C6-N8-C9 169°; C6-N8-C9-N10 -71°; N8-C9-N10-H24 -168° | 0.023
4: C1-C2-N5-C6 -57°; C2-N5-C6-O7 -9°; N5-C6-N8-C9 170°; C6-N8-C9-N10 176°; N8-C9-N10-H24 166° | 0.103

### NC(=O)[C@H]1NC[C@H]2CCCC[C@H]2O1

1: H14-N1-C2-O3 -6°; N1-C2-C4-N5 -131°; C2 on C4 equatorial; C8 on C7 axial; C11 on C12 equatorial; C6 on C7 equatorial; O13 on C12 axial | 0.000
2: H14-N1-C2-O3 -1°; N1-C2-C4-N5 -135° | 0.242
3: H14-N1-C2-O3 -5°; N1-C2-C4-N5 -131° | 0.249
4: H14-N1-C2-O3 -173°; N1-C2-C4-N5 -132° | 0.259

### NC(=O)[C@H]1NC[C@H]2CCCC[C@@H]2O1

1: H14-N1-C2-O3 171°; N1-C2-C4-N5 37°; C2 on C4 axial; C8 on C7 equatorial; C11 on C12 equatorial; C6 on C7 equatorial; O13 on C12 equatorial | 0.000
2: H14-N1-C2-O3 0°; N1-C2-C4-N5 -158°; C2 on C4 axial; C8 on C7 equatorial; C11 on C12 equatorial; C6 on C7 equatorial; O13 on C12 equatorial | 0.039
3: H14-N1-C2-O3 -172°; N1-C2-C4-N5 -130° | 0.170
4: H14-N1-C2-O3 162°; N1-C2-C4-N5 -96° | 0.243